## Calculated geometry and vibrations (gas phase, Å, at the energy minimum)

### CC(C)c1ccccc1/N=N/[C@@H]1C[C@H](Cl)SCS1, C13H17ClN2S2

35
CC(C)c1ccccc1/N=N/[C@@H]1C[C@H](Cl)SCS1
C 1.8600 -1.9450 0.5778
C -2.2608 -3.0819 1.3076
H 1.6874 -0.5434 -1.0736
C -1.5639 2.3299 -1.6157
H -1.9573 4.4211 -1.2511
H 0.3361 4.5978 0.0566
H -1.4314 -5.0264 1.6984
N -0.3267 -0.0477 0.3266
C 0.4049 -2.2943 0.8157
N -1.2997 0.7017 0.1273
C -1.9771 -1.7765 0.9479
H 0.8861 -4.3279 1.2673
H 1.8967 4.3494 -0.7290
H -1.3434 2.7166 0.4922
C 0.0845 -3.6067 1.1761
H 1.9337 0.0471 1.4403
H 3.4715 -0.8196 1.4671
H -2.7623 -1.0416 0.8535
Cl -2.4213 4.0515 -3.5069
C -0.6581 -1.3866 0.7007
H 2.4062 -2.8777 0.7426
C 0.8603 4.0184 -0.7045
C -1.4921 3.7924 -2.0102
C 2.3932 -0.9279 1.5878
H -1.0908 1.7181 -2.3836
S 0.1798 4.3902 -2.3342
H 1.7641 -2.2391 -1.5730
H -3.2811 -3.3811 1.5000
C -1.2224 -4.0033 1.4197
S 0.8917 2.2705 -0.2587
C 2.1436 -1.5076 -0.8597
H -2.6160 2.0471 -1.5426
C -0.9119 2.0507 -0.2627
H 2.1968 -1.2532 2.6093
H 3.2197 -1.4148 -1.0091

Vibrational wavenumbers, cm⁻¹: 2, 41, 57, 74, 95, 103, 129, 141, 175, 202, 216, 225, 228, 242, 273, 285, 297, 314, 340, 351, 410, 448, 469, 482, 523, 551, 570, 591, 651, 681, 707, 729, 762, 768, 771, 781, 804, 850, 893, 913, 920, 934, 974, 977, 981, 1006, 1048, 1063, 1074, 1074, 1084, 1138, 1143, 1153, 1171, 1173, 1176, 1214, 1221, 1224, 1250, 1259, 1284, 1300, 1318, 1334, 1355, 1367, 1396, 1399, 1417, 1436, 1473, 1482, 1492, 1506, 1507, 1517, 1526, 1568, 1626, 1648, 3019, 3024, 3036, 3038, 3044, 3048, 3070, 3106, 3109, 3113, 3126, 3134, 3137, 3176, 3190, 3204, 3218
Zero-point energy: 176.0 kcal/mol
Entropy at 298.15 K (vibrations below 60 cm^-1 counted as 60): 576.8 J/(mol K)
Rotational constants (GHz): 0.613, 0.157, 0.135

### C[C@@H]1CCSC[C@@]1(NC(=O)N[C@H]1NCCCS1)C(C)(C)C, C15H29N3OS2

50
C[C@@H]1CCSC[C@@]1(NC(=O)N[C@H]1NCCCS1)C(C)(C)C
N 0.2217 0.1720 -0.0355
H 0.6833 0.7369 0.6513
C -3.0532 1.3553 1.0110
C 2.7849 0.7364 -2.6393
C 1.8363 1.6704 -3.3811
H -0.6456 -0.8336 -2.2845
C 0.3491 -0.4209 -2.4079
H -2.0301 1.9197 3.7828
N -1.6046 1.1053 0.9916
H 1.4819 2.4238 -0.7206
H 3.4897 -1.9235 -1.5525
H -0.1118 -2.9376 -1.6737
H 2.3481 1.7011 0.6470
N -3.8278 0.2346 1.4699
H -1.0488 1.9332 1.1389
H -3.3875 2.8979 4.3424
H -3.6832 -0.5134 0.8033
H -2.4580 -0.4641 2.9491
C 0.2686 -2.7947 -0.6629
C 2.0391 -1.8706 0.7916
H 0.8823 -1.0295 -3.1328
S 0.0947 1.2300 -3.0834
H -0.5435 -2.4041 -0.0540
H -3.7290 0.4678 4.8455
C -1.1398 0.2183 0.0301
H 2.8987 -1.2097 0.9124
C 2.3900 0.4884 -1.1788
H 2.2059 -2.5457 -2.5955
H 3.2483 2.3938 -0.6778
H 3.2084 -0.0766 -0.7357
H -4.0970 -1.1205 3.0009
C -3.9054 0.8494 3.8375
H 3.7849 1.1769 -2.6559
H 0.5538 -3.7738 -0.2750
H 1.9639 2.6968 -3.0398
O -1.9136 -0.4682 -0.6239
H 2.3638 -2.8779 1.0539
S -3.3597 2.8385 1.9983
H 2.7690 -3.4917 -1.2302
C 1.4897 -1.8721 -0.6383
C 1.0925 -0.4092 -1.0633
C -3.5205 -0.2142 2.8221
H 2.0397 1.6463 -4.4502
C 2.3480 1.8269 -0.4376
H 2.8604 -0.2111 -3.1712
C -3.0931 2.1191 3.6406
H -4.9674 1.0747 3.7357
H -3.3997 1.5972 0.0059
H 1.2715 -1.5716 1.5040
C 2.5511 -2.4767 -1.5644

Vibrational wavenumbers, cm⁻¹: 16, 28, 46, 51, 83, 93, 104, 125, 155, 164, 203, 214, 221, 236, 242, 252, 275, 289, 314, 316, 331, 335, 347, 357, 369, 384, 395, 404, 416, 420, 438, 446, 484, 512, 524, 528, 544, 597, 660, 679, 696, 719, 756, 768, 774, 797, 814, 835, 846, 856, 876, 890, 911, 948, 952, 953, 961, 980, 987, 996, 1008, 1012, 1029, 1039, 1059, 1066, 1074, 1083, 1089, 1125, 1148, 1166, 1177, 1198, 1208, 1209, 1235, 1246, 1248, 1262, 1276, 1280, 1292, 1303, 1316, 1322, 1324, 1347, 1355, 1380, 1383, 1384, 1402, 1407, 1411, 1412, 1435, 1464, 1468, 1471, 1478, 1488, 1491, 1493, 1495, 1504, 1507, 1511, 1516, 1516, 1518, 1526, 1527, 1563, 1737, 2967, 3024, 3031, 3035, 3038, 3038, 3039, 3048, 3059, 3072, 3078, 3088, 3090, 3091, 3095, 3099, 3102, 3104, 3109, 3111, 3112, 3116, 3118, 3121, 3140, 3172, 3531, 3589, 3666
Zero-point energy: 277.0 kcal/mol
Entropy at 298.15 K (vibrations below 60 cm^-1 counted as 60): 642.7 J/(mol K)
Rotational constants (GHz): 0.457, 0.152, 0.136

### C[C@@H]1CCSC[C@]1(NC(=O)N[C@H]1NCCCS1)C(C)(C)C, C15H29N3OS2

50
C[C@@H]1CCSC[C@]1(NC(=O)N[C@H]1NCCCS1)C(C)(C)C
C -1.1340 1.2545 -0.1396
O 1.6239 0.1800 0.1509
N -0.5951 -0.0889 -0.4112
H -2.3566 3.3937 1.2707
N 0.9471 -1.7092 -0.9091
C 3.0760 -4.9237 -0.5345
H 0.1748 -2.3469 -1.0110
H -0.7166 4.1412 0.2186
H -1.1170 -0.5665 -1.1340
H -1.8265 3.8838 -1.1180
H -0.6288 -0.4808 2.1092
C -1.2291 1.5032 1.4249
C -0.7938 3.7579 -0.7941
C -1.5049 1.8992 -3.1450
H 2.6870 -1.6979 1.1032
H -2.3443 -0.3601 1.7186
S -2.6535 0.6850 -2.4494
H 0.3265 0.9822 -2.5133
H 0.8284 -3.4844 1.0650
C -2.3872 2.4442 1.7994
H 0.7082 2.2715 -0.5021
H -3.3609 1.9874 1.6250
C -0.2986 2.3151 -0.9152
H -1.9912 2.8745 -3.1501
H 2.9868 -1.6226 -1.1881
C -0.1772 1.9426 -2.4020
C 2.3683 -4.9935 0.8138
H 1.5130 -5.6663 0.7488
H -3.0366 2.1795 -0.6251
H -0.1772 4.3954 -1.4290
H -3.1710 0.4871 -0.1711
S 2.2029 -3.8604 -1.7082
H -2.3188 2.6606 2.8660
H 3.1226 -5.9010 -1.0123
C 2.2667 -2.3064 -0.7475
C 0.7139 -0.4710 -0.3473
C -1.4956 0.1762 2.1444
H 4.0893 -4.5477 -0.4241
H -1.3582 1.5986 -4.1814
H -1.7223 0.3835 3.1912
H 0.2379 3.1121 1.6804
H 0.9251 1.4902 1.7616
C 1.8993 -3.6020 1.2695
N 2.6921 -2.5774 0.6027
H 3.0652 -5.4133 1.5413
H 0.4604 2.6885 -2.8831
C 0.0579 2.0920 2.0152
H 2.0304 -3.4891 2.3434
H -0.0448 2.1222 3.1013
C -2.5636 1.2075 -0.7193

Vibrational wavenumbers, cm⁻¹: 20, 28, 47, 67, 86, 90, 114, 146, 158, 164, 186, 213, 232, 244, 257, 262, 277, 285, 294, 305, 310, 330, 340, 359, 366, 382, 397, 406, 415, 422, 439, 460, 480, 518, 546, 565, 573, 591, 654, 684, 694, 711, 728, 768, 782, 785, 801, 812, 834, 858, 878, 883, 925, 951, 951, 953, 967, 974, 982, 996, 1007, 1022, 1042, 1050, 1054, 1064, 1076, 1091, 1105, 1113, 1146, 1161, 1187, 1196, 1198, 1213, 1228, 1244, 1251, 1256, 1260, 1273, 1282, 1301, 1316, 1324, 1331, 1355, 1362, 1377, 1383, 1393, 1404, 1405, 1419, 1422, 1436, 1464, 1464, 1468, 1476, 1486, 1490, 1491, 1491, 1494, 1505, 1510, 1514, 1517, 1518, 1526, 1535, 1566, 1736, 2983, 3032, 3035, 3039, 3041, 3042, 3044, 3057, 3072, 3076, 3088, 3088, 3090, 3100, 3104, 3107, 3108, 3110, 3112, 3114, 3122, 3134, 3135, 3146, 3151, 3162, 3515, 3538, 3609
Zero-point energy: 277.2 kcal/mol
Entropy at 298.15 K (vibrations below 60 cm^-1 counted as 60): 639.9 J/(mol K)
Rotational constants (GHz): 0.458, 0.150, 0.132

### C#CCC(=O)/C(=C/C=C)C(F)(F)F, C9H7F3O

20
C#CCC(=O)/C(=C/C=C)C(F)(F)F
H 3.6045 1.3365 1.0248
C -1.2670 0.8258 0.3804
C -0.2320 -1.6002 0.4336
C -1.3284 -2.2398 -0.4106
H -1.0831 -3.2976 -0.4733
H 3.1572 3.1300 0.9520
F -2.4383 0.1813 0.3880
F -1.3051 1.6894 1.4071
C -0.0943 -0.1080 0.5079
H 1.9346 -0.3608 0.7898
O 0.5708 -2.3056 1.0024
H -2.2821 -2.1415 0.1075
C 1.5569 1.7676 0.7418
C 1.1484 0.3788 0.6902
C -1.4546 -1.1319 -2.8282
C 2.8438 2.0976 0.9150
F -1.2251 1.5621 -0.7352
H -1.4974 -0.6799 -3.7877
C -1.4205 -1.6457 -1.7399
H 0.8116 2.5419 0.6347

Vibrational wavenumbers, cm⁻¹: 36, 54, 68, 101, 118, 136, 195, 206, 261, 290, 328, 341, 358, 390, 461, 487, 533, 586, 594, 650, 658, 669, 688, 730, 782, 932, 952, 963, 975, 980, 1002, 1022, 1154, 1180, 1203, 1218, 1250, 1285, 1314, 1339, 1402, 1462, 1466, 1630, 1674, 1748, 2183, 3072, 3127, 3152, 3169, 3208, 3252, 3464
Zero-point energy: 86.5 kcal/mol
Entropy at 298.15 K (vibrations below 60 cm^-1 counted as 60): 474.1 J/(mol K)
Rotational constants (GHz): 1.027, 0.641, 0.530

### C#CCC(=O)/C(=C\C=C)C(F)(F)F, C9H7F3O

20
C#CCC(=O)/C(=C\C=C)C(F)(F)F
H -0.9628 -1.9686 -3.3008
C 0.4973 0.6991 2.1884
H -0.8159 0.1293 -2.1956
C -0.8406 -2.4729 -2.3513
H 0.2956 1.7698 2.1974
F -0.9971 2.3184 -1.5817
C 1.8751 0.4565 1.7697
H -0.6145 -2.2931 -0.2648
H 0.3233 0.2989 3.1848
F 0.6302 2.5023 -0.1900
C -0.4606 -0.0231 1.2461
H 3.9868 0.0200 1.0747
C -0.7168 -1.7827 -1.2101
F -1.3989 2.5732 0.5195
C -0.5973 0.4807 -0.1567
C 2.9943 0.2182 1.3943
C -0.7260 -0.3333 -1.2202
O -1.0583 -1.0073 1.6177
H -0.8276 -3.5524 -2.3576
C -0.5861 1.9672 -0.3637

Vibrational wavenumbers, cm⁻¹: 31, 51, 62, 107, 123, 151, 167, 186, 257, 303, 329, 345, 359, 376, 447, 484, 509, 579, 597, 649, 663, 675, 707, 742, 795, 939, 948, 965, 973, 980, 997, 1027, 1132, 1168, 1194, 1232, 1255, 1311, 1320, 1325, 1391, 1463, 1476, 1640, 1686, 1756, 2181, 3074, 3131, 3150, 3174, 3219, 3250, 3465
Zero-point energy: 86.5 kcal/mol
Entropy at 298.15 K (vibrations below 60 cm^-1 counted as 60): 475.9 J/(mol K)
Rotational constants (GHz): 0.829, 0.714, 0.517

### C[C@@H](CNO)[C@@H]1CC[C@H](P(C)C)O1, C9H20NO2P

33
C[C@@H](CNO)[C@@H]1CC[C@H](P(C)C)O1
H -0.3581 -0.9624 -3.2893
H -1.9666 -0.3378 -0.4142
H 3.1231 -2.4572 0.5999
P -1.2955 2.3761 0.2210
H -0.4585 0.8512 1.9503
C -0.1441 3.5097 1.0933
C -0.6528 0.7720 0.8687
C -1.5326 -0.4374 0.5798
H 1.7861 -3.4594 0.0303
H -0.1248 3.3220 2.1681
H -0.4484 4.5411 0.9180
C 0.8455 -0.9086 0.4016
H 0.4896 -2.6808 -1.9571
O 0.7148 0.5046 -2.6457
H -3.1698 3.5241 1.2371
O 0.5659 0.4860 0.1903
H -2.4917 2.3472 2.3763
C -0.5221 -1.5944 0.5961
H 2.4684 -0.6333 -0.9095
N 0.0323 -0.7289 -2.3841
H 3.1170 -3.0653 -1.0549
H -3.5214 1.8110 1.0296
H -0.7352 -2.3131 -0.1909
H 1.4154 -0.9792 1.3357
C 1.0278 -1.7317 -2.0353
C 2.4865 -2.6728 -0.2574
H -2.3276 -0.5577 1.3134
H -0.5443 -2.1210 1.5490
C 1.7408 -1.4250 -0.7193
H 0.8588 3.3781 0.6901
H 0.5847 0.9658 -1.8068
H 1.7903 -1.8446 -2.8149
C -2.7536 2.5218 1.3311

Vibrational wavenumbers, cm⁻¹: 38, 49, 69, 109, 122, 141, 168, 184, 192, 204, 222, 234, 255, 272, 284, 328, 359, 364, 449, 501, 509, 551, 603, 682, 690, 731, 767, 818, 826, 854, 866, 875, 915, 928, 950, 967, 971, 980, 1014, 1018, 1041, 1071, 1090, 1100, 1118, 1156, 1192, 1224, 1233, 1268, 1278, 1310, 1314, 1317, 1321, 1330, 1354, 1360, 1366, 1400, 1404, 1413, 1449, 1467, 1468, 1477, 1481, 1482, 1489, 1508, 1508, 1511, 1527, 2937, 2987, 2992, 3023, 3026, 3029, 3045, 3062, 3065, 3073, 3103, 3111, 3113, 3116, 3119, 3129, 3131, 3133, 3505, 3730
Zero-point energy: 182.3 kcal/mol
Entropy at 298.15 K (vibrations below 60 cm^-1 counted as 60): 518.5 J/(mol K)
Rotational constants (GHz): 1.207, 0.420, 0.388